## Conformers, calculated (isolated molecules, atoms numbered as in the SMILES, hydrogens last, ±0.4 kJ/mol)

### CP(C)CC(=N)c1ccc(C#N)cc1

| conformer | shape | relative energy (kJ/mol) |
| --- | --- | --- |
| 1 | C1-P2-C4-C5 170°; P2-C4-C5-N6 -98°; C4-C5-C7-C8 168° | 0.0 |
| 2 | C1-P2-C4-C5 -43°; P2-C4-C5-N6 -87°; C4-C5-C7-C8 -171° | 1.3 |
| 3 | C1-P2-C4-C5 74°; P2-C4-C5-N6 -90°; C4-C5-C7-C8 -36° | 3.7 |
| 4 | C1-P2-C4-C5 180°; P2-C4-C5-N6 15°; C4-C5-C7-C8 -13° | 4.2 |
| 5 | C1-P2-C4-C5 -172°; P2-C4-C5-N6 -57°; C4-C5-C7-C8 -158° | 5.6 |

### CP(C)CC(=N)c1ccc(Cl)cc1

| conformer | shape | relative energy (kJ/mol) |
| --- | --- | --- |
| 1 | C1-P2-C4-C5 -74°; P2-C4-C5-N6 91°; C4-C5-C7-C8 -146° | 0.0 |
| 2 | C1-P2-C4-C5 43°; P2-C4-C5-N6 88°; C4-C5-C7-C8 143° | 2.2 |
| 3 | C1-P2-C4-C5 167°; P2-C4-C5-N6 -112°; C4-C5-C7-C8 -143° | 2.5 |
| 4 | C1-P2-C4-C5 68°; P2-C4-C5-N6 -78°; C4-C5-C7-C8 159° | 5.2 |
| 5 | C1-P2-C4-C5 179°; P2-C4-C5-N6 -99°; C4-C5-C7-C8 46° | 6.1 |

### CP(C)CC(=N)c1cccs1

| conformer | shape | relative energy (kJ/mol) |
| --- | --- | --- |
| 1 | C1-P2-C4-C5 -46°; P2-C4-C5-N6 -85°; C4-C5-C7-C8 8° | 0.0 |
| 2 | C1-P2-C4-C5 68°; P2-C4-C5-N6 -103°; C4-C5-C7-C8 -2° | 1.2 |
| 3 | C1-P2-C4-C5 67°; P2-C4-C5-N6 -102°; C4-C5-C7-C8 -6° | 4.6 |
| 4 | C1-P2-C4-C5 -180°; P2-C4-C5-N6 -19°; C4-C5-C7-C8 1° | 4.6 |
| 5 | C1-P2-C4-C5 -56°; P2-C4-C5-N6 84°; C4-C5-C7-C8 169° | 4.9 |

### CS(=O)(=O)C(=N)CC#N

| conformer | shape | relative energy (kJ/mol) |
| --- | --- | --- |
| 1 | C1-S2-C5-N6 1°; S2-C5-C7-C8 -180° | 0.0 |
| 2 | C1-S2-C5-N6 -108°; S2-C5-C7-C8 -66°; hydrogen bond N6-H···O3 2.24 Å | 2.8 |
| 3 | C1-S2-C5-N6 106°; S2-C5-C7-C8 -84°; hydrogen bond N6-H···O4 2.26 Å | 18.7 |